Calculated geometry (isolated molecules, Å, at the energy minimum)

18
C4H10BNO2
C -0.7331 -1.3139 -0.3265
H -0.6631 0.6634 2.3259
H 0.2191 -3.3034 -1.6969
H -0.3394 1.5023 -1.3072
C -0.2953 0.5915 1.2993
O 1.7968 -0.9035 -0.3853
N 0.2014 2.0859 -0.6810
B 0.7261 -1.6761 -0.7344
C -0.3444 1.9923 0.6655
H 0.7384 0.2549 1.3317
H 1.1363 1.6967 -0.6909
O 0.9977 -2.7901 -1.4845
H -1.5241 -1.9020 -0.7872
H -2.2156 -0.2649 0.7027
H 0.2087 2.6799 1.3053
H -1.3756 2.3492 0.6389
H 2.6118 -1.2857 -0.7194
C -1.1456 -0.3765 0.5440

Structure: NCC/C=C\B(O)O